Calculated conformers (isolated molecules, atoms numbered as in the SMILES, hydrogens last, ±0.004 eV):

FC[C@@H](F)COc1ccccc1:

conformer	shape	energy above the lowest (eV)
1	F1-C2-C3-F4 70°; C2-C3-C5-O6 69°; C3-C5-O6-C7 178°; C5-O6-C7-C8 2°	0.000
2	F1-C2-C3-F4 -74°; C2-C3-C5-O6 166°; C3-C5-O6-C7 180°; C5-O6-C7-C8 -2°	0.015
3	F1-C2-C3-F4 72°; C2-C3-C5-O6 69°; C3-C5-O6-C7 81°; C5-O6-C7-C8 -180°	0.038
4	F1-C2-C3-F4 66°; C2-C3-C5-O6 170°; C3-C5-O6-C7 180°; C5-O6-C7-C8 178°	0.061
5	F1-C2-C3-F4 -72°; C2-C3-C5-O6 168°; C3-C5-O6-C7 101°; C5-O6-C7-C8 -17°	0.072

FC[C@@H](F)CS:

conformer	shape	energy above the lowest (eV)
1	F1-C2-C3-F4 -75°; C2-C3-C5-S6 64°; C3-C5-S6-H12 -79°	0.000
2	F1-C2-C3-F4 71°; C2-C3-C5-S6 -56°; C3-C5-S6-H12 -60°	0.037
3	F1-C2-C3-F4 67°; C2-C3-C5-S6 178°; C3-C5-S6-H12 58°	0.044
4	F1-C2-C3-F4 68°; C2-C3-C5-S6 70°; C3-C5-S6-H12 70°	0.045
5	F1-C2-C3-F4 -69°; C2-C3-C5-S6 68°; C3-C5-S6-H12 179°	0.088

FC[C@@H](F)Cl:

conformer	shape	energy above the lowest (eV)
1	F1-C2-C3-F4 66°	0.000
2	F1-C2-C3-F4 174°	0.043

FCC[C@@H](F)[SiH3]:

conformer	shape	energy above the lowest (eV)
1	F1-C2-C3-C4 64°; C2-C3-C4-F5 63°	0.000
2	F1-C2-C3-C4 -69°; C2-C3-C4-F5 -67°	0.015
3	F1-C2-C3-C4 178°; C2-C3-C4-F5 61°	0.041
4	F1-C2-C3-C4 67°; C2-C3-C4-F5 175°	0.058
5	F1-C2-C3-C4 -176°; C2-C3-C4-F5 170°	0.112